Distorted molecules, calculated positions (Å) and forces (kcal/mol/Å, ±0.2). Atoms in the order of the SMILES, hydrogens last

# C/N=C(\CCN)c1ccc(OC)cc1

Energy above the relaxed shape: 16.6 kcal/mol

atom x y z Fx Fy Fz
C1 3.023 -2.074 0.758 -1.7 -21.5 20.1
N2 2.200 -0.961 0.339 72.2 13.6 19.2
C3 1.039 -1.157 0.006 -116.0 -12.2 -23.3
C4 0.288 -2.501 0.037 26.0 -16.9 3.4
C5 -0.692 -2.580 1.212 11.6 -37.2 -6.2
N6 0.045 -2.432 2.456 -25.8 0.6 37.5
C7 0.131 0.032 -0.375 75.0 -23.8 13.1
C8 0.691 1.309 -0.188 -48.7 -10.7 -3.9
C9 -0.109 2.384 -0.564 75.1 70.0 34.8
C10 -1.320 2.266 -1.174 -16.3 7.9 -13.4
O11 -2.100 3.314 -1.586 11.2 -3.9 -0.8
C12 -1.563 4.604 -1.372 -31.8 24.5 -14.5
C13 -1.778 1.008 -1.432 -25.5 -44.7 -9.2
C14 -1.053 -0.147 -1.019 -37.2 54.3 -17.7
H15 2.579 -2.638 1.637 10.6 14.8 -23.8
H16 3.224 -2.783 -0.050 -7.5 -0.7 -1.2
H17 3.998 -1.714 1.037 5.8 6.8 6.7
H18 -0.254 -2.680 -0.888 -0.4 4.0 -3.4
H19 1.022 -3.351 0.121 -16.5 20.4 0.6
H20 -1.491 -1.873 1.075 -11.3 8.1 -0.5
H21 -1.104 -3.623 1.219 1.9 22.3 -2.1
H22 -0.633 -2.536 3.267 28.9 6.5 -30.6
H23 0.423 -1.491 2.512 -1.6 -1.3 3.1
H24 1.624 1.383 0.334 5.8 5.8 -2.1
H25 0.326 3.433 -0.343 -19.7 -42.2 -10.3
H26 -0.605 4.791 -1.845 3.9 -6.7 -5.9
H27 -2.314 5.331 -1.798 18.6 -20.4 10.0
H28 -1.470 4.800 -0.321 1.8 3.4 14.2
H29 -2.745 0.922 -1.959 15.2 -2.6 8.3
H30 -1.484 -1.087 -1.236 -3.7 -18.1 -2.1

# FC(F)(F)O[C@H]1O[C@H]1c1ccc(Cl)cc1

Energy above the relaxed shape: 8.6 kcal/mol

atom x y z Fx Fy Fz
F1 -0.752 -3.229 1.948 -0.8 21.1 3.5
C2 -0.471 -2.051 2.563 -12.8 -25.9 -2.0
F3 -1.569 -1.604 3.151 5.3 -2.6 -5.4
F4 0.426 -2.342 3.478 11.1 -4.9 21.7
O5 -0.015 -1.113 1.739 -2.8 17.2 -18.5
C6 1.146 -1.433 1.042 16.4 -14.2 -18.2
O7 0.951 -2.094 -0.208 15.3 26.2 16.2
C8 1.439 -0.690 -0.208 -56.9 -23.5 28.8
C9 0.463 0.329 -0.698 44.8 19.9 -9.9
C10 0.989 1.614 -0.991 -0.7 6.4 8.5
C11 0.133 2.613 -1.497 70.2 10.7 19.8
C12 -1.157 2.293 -1.700 -54.1 2.5 -24.9
Cl13 -2.209 3.509 -2.352 -3.7 7.0 -1.5
C14 -1.708 1.037 -1.530 59.2 -25.7 33.6
C15 -0.846 0.037 -0.975 -35.1 21.6 -21.1
H16 1.948 -1.827 1.691 -12.5 4.3 -11.3
H17 2.450 -0.580 -0.472 24.9 2.9 -9.0
H18 2.051 1.875 -0.755 -24.8 -9.7 -8.2
H19 0.539 3.634 -1.680 -13.4 -22.9 2.2
H20 -2.711 0.827 -1.750 -25.1 -3.4 -6.5
H21 -1.202 -0.961 -0.827 -4.4 -7.1 2.2